Calculated positions (bohr), relaxed molecules. Atoms in no particular order

26
C10H15N
H -2.853 0.508 -1.420
H 2.574 -1.272 0.148
H 0.700 -3.524 4.667
H -0.546 3.115 -5.954
H 3.615 3.387 -0.200
H 0.044 3.722 2.491
C -1.430 1.951 -1.043
C -1.125 -3.592 5.612
C -2.407 -5.941 4.900
H -4.536 -1.134 5.758
H 1.864 0.887 -6.551
H 4.633 2.961 -3.337
H -2.188 3.755 -1.712
N -3.453 -7.774 4.334
C 0.961 1.334 -2.581
H 0.561 -2.716 -2.088
H -1.200 -0.151 -5.733
C -1.015 2.125 1.765
H 3.625 -1.741 -2.982
H 2.279 5.221 -2.652
C 2.986 3.347 -2.162
C 0.224 1.294 -5.370
C -1.845 0.441 3.371
C 1.989 -1.252 -1.827
C -2.676 -1.298 4.919
H -0.783 -3.648 7.644

Bonds of each atom but hydrogen, with their lengths:
C7: H1 2.061, H13 2.068, C15 2.909, C18 2.844
C8: H3 2.056, C9 2.769, C25 2.855, H26 2.061
C9: C8 2.769, N14 2.185
N14: C9 2.185
C15: C7 2.909, C21 2.886, C22 2.885, C24 2.883
C18: H6 2.049, C7 2.844, C23 2.471
C21: H5 2.061, H12 2.060, C15 2.886, H20 2.062
C22: H4 2.062, H11 2.062, C15 2.885, H17 2.061
C23: C18 2.471, C25 2.472
C24: H2 2.060, C15 2.883, H16 2.062, H19 2.061
C25: C8 2.855, H10 2.047, C23 2.472

Double bonds: C18=C23, C23=C25
Triple bond: C9#N14

SMILES: CC(C)(C)CC=C=CCC#N

Atoms in the order of the SMILES: C21, C15, C22, C24, C7, C18, C23, C25, C8, C9, N14

12
C2H6O3S
H -3.722 0.875 2.187
C -1.868 1.568 2.721
O 2.882 0.693 1.747
C 1.194 -1.039 -3.416
H 0.440 -0.463 -5.230
H -1.571 1.370 4.743
O -0.334 0.247 -1.563
H -1.590 3.512 2.133
H 3.154 -0.453 -3.230
H 1.021 -3.070 -3.174
O -0.038 -2.918 1.811
S 0.433 -0.321 1.273

Bonds of each atom but hydrogen, with their lengths:
C2: H1 2.050, H6 2.053, H8 2.050, S12 3.311
O3: S12 2.693
C4: H5 2.047, O7 2.724, H9 2.054, H10 2.053
O7: C4 2.724, S12 2.992
O11: S12 2.694
S12: C2 3.311, O3 2.693, O7 2.992, O11 2.694

Double bonds: O3=S12, O11=S12

SMILES: COS(C)(=O)=O

Atoms in the order of the SMILES: C4, O7, S12, C2, O3, O11

23
C10H7ClN2O3
H -1.835 2.586 6.205
H -2.829 -5.337 -4.730
C 0.261 -1.198 -0.961
C 2.688 -2.165 -1.144
H 1.315 3.456 5.813
C -1.736 -2.325 -2.231
C -1.231 5.437 3.467
Cl 1.679 -8.047 -5.736
C 1.133 -5.404 -3.893
O -1.064 3.355 -2.919
C -0.424 3.056 4.784
N -1.344 5.289 0.872
H 4.219 -1.274 -0.130
C 0.029 0.734 3.200
O -1.737 7.364 4.574
N -0.194 0.989 0.583
O 0.579 -1.259 4.155
H -3.615 -1.540 -2.079
H -1.859 6.866 -0.067
C -1.302 -4.441 -3.720
C 3.134 -4.290 -2.616
C -0.877 3.216 -0.657
H 5.010 -5.075 -2.777

Bonds of each atom but hydrogen, with their lengths:
C3: C4 2.619, C6 2.621, N16 2.715
C4: C3 2.619, H13 2.041, C21 2.623
C6: C3 2.621, H18 2.042, C20 2.624
C7: C11 2.838, N12 2.602, O15 2.279
Cl8: C9 3.268
C9: Cl8 3.268, C20 2.624, C21 2.622
O10: C22 2.274
C11: H1 2.057, H5 2.060, C7 2.838, C14 2.847
N12: C7 2.602, H19 1.906, C22 2.618
C14: C11 2.847, N16 2.639, O17 2.277
O15: C7 2.279
N16: C3 2.715, C14 2.639, C22 2.639
O17: C14 2.277
C20: H2 2.038, C6 2.624, C9 2.624
C21: C4 2.623, C9 2.622, H23 2.040
C22: O10 2.274, N12 2.618, N16 2.639

Double bonds: C7=O15, O10=C22, C14=O17
Aromatic bonds: C3:C4, C3:C6, C4:C21, C6:C20, C9:C20, C9:C21

SMILES: O=C1CC(=O)N(c2ccc(Cl)cc2)C(=O)N1

Atoms in the order of the SMILES: O15, C7, C11, C14, O17, N16, C3, C6, C20, C9, Cl8, C21, C4, C22, O10, N12